# Conformers (computed, isolated molecules, atoms numbered as in the SMILES, hydrogens last, from a machine-learned potential, ±0.4 kJ/mol)

## CCOc1ccc(S(=O)(=O)COC)c([C@H](C)[C@@H]2CC[C@H]2Br)c1

conformer,shape,ΔE (kJ/mol)
1,C1-C2-O3-C4 179°; C2-O3-C4-C5 -179°; C6-C7-S8-O9 -146°; C7-S8-C11-O12 70°; S8-C11-O12-C13 87°,0.00
2,C1-C2-O3-C4 -78°; C2-O3-C4-C5 -4°; C6-C7-S8-O9 -146°; C7-S8-C11-O12 68°; S8-C11-O12-C13 87°,4.79
3,C1-C2-O3-C4 -180°; C2-O3-C4-C5 0°; C6-C7-S8-O9 116°; C7-S8-C11-O12 -65°; S8-C11-O12-C13 -83°,10.35
4,C1-C2-O3-C4 -78°; C2-O3-C4-C5 -5°; C6-C7-S8-O9 4°; C7-S8-C11-O12 57°; S8-C11-O12-C13 85°,12.49
5,C1-C2-O3-C4 -79°; C2-O3-C4-C5 -3°; C6-C7-S8-O9 137°; C7-S8-C11-O12 -166°; S8-C11-O12-C13 -72°,12.61

## CCOc1ccc(S(C)(=O)=O)cc1CCO

conformer,shape,ΔE (kJ/mol)
1,C1-C2-O3-C4 -179°; C2-O3-C4-C5 -1°; C6-C7-S8-C9 -99°; C12-C13-C14-C15 97°; C13-C14-C15-O16 -65°,0.00
2,C1-C2-O3-C4 -179°; C2-O3-C4-C5 -2°; C6-C7-S8-C9 -99°; C12-C13-C14-C15 -100°; C13-C14-C15-O16 61°,0.21
3,C1-C2-O3-C4 -180°; C2-O3-C4-C5 -1°; C6-C7-S8-C9 -95°; C12-C13-C14-C15 -100°; C13-C14-C15-O16 -180°,3.62
4,C1-C2-O3-C4 179°; C2-O3-C4-C5 2°; C6-C7-S8-C9 92°; C12-C13-C14-C15 -98°; C13-C14-C15-O16 -180°,3.79
5,C1-C2-O3-C4 -77°; C2-O3-C4-C5 -6°; C6-C7-S8-C9 -91°; C12-C13-C14-C15 97°; C13-C14-C15-O16 68°,7.03

## CCOc1ccc(S(N)(=O)=O)c(C(=O)O[C@H](O)CC(C)C)c1

conformer,shape,ΔE (kJ/mol)
1,C1-C2-O3-C4 -180°; C2-O3-C4-C5 0°; C6-C7-S8-N9 -111°; C7-S8-N9-H30 71°; C7-C12-C13-O14 -46°; hydrogen bond N9-H···O14 2.04 Å; hydrogen bond O17-H···O14 2.13 Å,0.00
2,C1-C2-O3-C4 180°; C2-O3-C4-C5 0°; C6-C7-S8-N9 -107°; C7-S8-N9-H30 150°; C7-C12-C13-O14 -44°; hydrogen bond N9-H···O14 2.13 Å; hydrogen bond O17-H···O14 2.17 Å,0.15
3,C1-C2-O3-C4 -78°; C2-O3-C4-C5 -4°; C6-C7-S8-N9 -106°; C7-S8-N9-H30 -80°; C7-C12-C13-O14 -52°; hydrogen bond N9-H···O14 2.14 Å; hydrogen bond O17-H···O14 2.22 Å,4.00
4,C1-C2-O3-C4 -79°; C2-O3-C4-C5 -3°; C6-C7-S8-N9 -107°; C7-S8-N9-H30 -80°; C7-C12-C13-O14 -46°; hydrogen bond N9-H···O14 2.10 Å,6.28
5,C1-C2-O3-C4 -78°; C2-O3-C4-C5 177°; C6-C7-S8-N9 -111°; C7-S8-N9-H30 71°; C7-C12-C13-O14 -50°; hydrogen bond N9-H···O14 2.03 Å,16.84

## CCOc1ccc(S)cc1O

conformer,shape,ΔE (kJ/mol)
1,C1-C2-O3-C4 -180°; C2-O3-C4-C5 0°; C6-C7-S8-H19 -143°; C9-C10-O11-H21 179°,0.00
2,C1-C2-O3-C4 -76°; C2-O3-C4-C5 -8°; C6-C7-S8-H19 -150°; C9-C10-O11-H21 180°,4.56
3,C1-C2-O3-C4 -76°; C2-O3-C4-C5 -8°; C6-C7-S8-H19 -173°; C9-C10-O11-H21 -180°,4.81
4,C1-C2-O3-C4 -76°; C2-O3-C4-C5 -7°; C6-C7-S8-H19 48°; C9-C10-O11-H21 179°,5.51

## CCOc1ccc2[nH]nnc2c1

conformer,shape,ΔE (kJ/mol)
1,C1-C2-O3-C4 -179°; C2-O3-C4-C5 179°,0.00
2,C1-C2-O3-C4 -80°; C2-O3-C4-C5 -180°,5.32
3,C1-C2-O3-C4 179°; C2-O3-C4-C5 0°,8.33
4,C1-C2-O3-C4 71°; C2-O3-C4-C5 16°,13.28

## CCOc1ccc2c(C(=O)CC)cccc2c1[C@H](C[N+](=O)[O-])NC

conformer,shape,ΔE (kJ/mol)
1,C1-C2-O3-C4 179°; C2-O3-C4-C5 2°; C7-C8-C9-O10 -27°; C8-C9-C11-C12 -172°; C16-C17-C18-C19 72°; hydrogen bond N23-H···O22 2.24 Å,0.00
2,C1-C2-O3-C4 179°; C2-O3-C4-C5 1°; C7-C8-C9-O10 -24°; C8-C9-C11-C12 -171°; C16-C17-C18-C19 74°; hydrogen bond N23-H···O22 2.18 Å,0.23
3,C1-C2-O3-C4 -178°; C2-O3-C4-C5 0°; C7-C8-C9-O10 29°; C8-C9-C11-C12 173°; C16-C17-C18-C19 74°; hydrogen bond N23-H···O21 2.28 Å,0.29
4,C1-C2-O3-C4 -74°; C2-O3-C4-C5 -11°; C7-C8-C9-O10 -35°; C8-C9-C11-C12 -64°; C16-C17-C18-C19 -110°,3.18
5,C1-C2-O3-C4 180°; C2-O3-C4-C5 1°; C7-C8-C9-O10 -28°; C8-C9-C11-C12 -169°; C16-C17-C18-C19 -151°,7.70